Bond dissociation enthalpy by substituent, computed (isolated molecules, 298.15 K, from a machine-learned potential, ±2 kJ/mol):

| substituent | molecule | product | bond dissociation enthalpy (kJ/mol) |
| --- | --- | --- | --- |
| vinyl | C=CCNC(=O)NCOC(C)=O | [CH2]C=C + CC(=O)OCNC([NH])=O | 323 |
| ethynyl | C#CCNC(=O)NCOC(C)=O | C#C[CH2] + CC(=O)OCNC([NH])=O | 329 |
| phenyl | CC(=O)OCNC(=O)NCc1ccccc1 | CC(=O)OCNC([NH])=O + [CH2]c1ccccc1 | 338 |
| cyano | CC(=O)OCNC(=O)NCC#N | CC(=O)OCNC([NH])=O + [CH2]C#N | 342 |
| dimethylamino | CC(=O)OCNC(=O)NCN(C)C | CC(=O)OCNC([NH])=O + [CH2]N(C)C | 358 |
| methylthio | CSCNC(=O)NCOC(C)=O | [CH2]SC + CC(=O)OCNC([NH])=O | 359 |
| formyl | CC(=O)OCNC(=O)NCC=O | CC(=O)OCNC([NH])=O + [CH2]C=O | 360 |
| amino | CC(=O)OCNC(=O)NCN | CC(=O)OCNC([NH])=O + [CH2]N | 364 |
| acetyl | CC(=O)CNC(=O)NCOC(C)=O | [CH2]C(C)=O + CC(=O)OCNC([NH])=O | 364 |
| mercapto | CC(=O)OCNC(=O)NCS | CC(=O)OCNC([NH])=O + [CH2]S | 366 |
| carboxy | CC(=O)OCNC(=O)NCC(=O)O | CC(=O)OCNC([NH])=O + [CH2]C(=O)O | 369 |
| methoxycarbonyl | COC(=O)CNC(=O)NCOC(C)=O | [CH2]C(=O)OC + CC(=O)OCNC([NH])=O | 371 |
| cyclopropyl | CC(=O)OCNC(=O)NCC1CC1 | CC(=O)OCNC([NH])=O + [CH2]C1CC1 | 377 |
| carbamoyl | CC(=O)OCNC(=O)NCC(N)=O | CC(=O)OCNC([NH])=O + [CH2]C(N)=O | 379 |
| H | CNC(=O)NCOC(C)=O | [CH3] + CC(=O)OCNC([NH])=O | 381 |
| acetamido | CC(=O)NCNC(=O)NCOC(C)=O | [CH2]NC(C)=O + CC(=O)OCNC([NH])=O | 382 |
| chloro | CC(=O)OCNC(=O)NCCl | CC(=O)OCNC([NH])=O + [CH2]Cl | 384 |
| methyl | CCNC(=O)NCOC(C)=O | [CH2]C + CC(=O)OCNC([NH])=O | 385 |
| ethyl | CCCNC(=O)NCOC(C)=O | [CH2]CC + CC(=O)OCNC([NH])=O | 387 |
| isopropyl | CC(=O)OCNC(=O)NCC(C)C | CC(=O)OCNC([NH])=O + [CH2]C(C)C | 389 |
| bromo | CC(=O)OCNC(=O)NCBr | CC(=O)OCNC([NH])=O + [CH2]Br | 389 |
| methoxy | COCNC(=O)NCOC(C)=O | [CH2]OC + CC(=O)OCNC([NH])=O | 390 |
| hydroxymethyl | CC(=O)OCNC(=O)NCCO | CC(=O)OCNC([NH])=O + [CH2]CO | 391 |
| trifluoromethyl | CC(=O)OCNC(=O)NCC(F)(F)F | CC(=O)OCNC([NH])=O + [CH2]C(F)(F)F | 391 |
| aminomethyl | CC(=O)OCNC(=O)NCCN | CC(=O)OCNC([NH])=O + [CH2]CN | 391 |
| tert-butyl | CC(=O)OCNC(=O)NCC(C)(C)C | CC(=O)OCNC([NH])=O + [CH2]C(C)(C)C | 392 |
| benzyl | CC(=O)OCNC(=O)NCCc1ccccc1 | CC(=O)OCNC([NH])=O + [CH2]Cc1ccccc1 | 396 |
| hydroxy | CC(=O)OCNC(=O)NCO | CC(=O)OCNC([NH])=O + [CH2]O | 399 |
| nitro | CC(=O)OCNC(=O)NC[N+](=O)[O-] | CC(=O)OCNC([NH])=O + [CH2][N+](=O)[O-] | 399 |
| methylsulfonyl | CC(=O)OCNC(=O)NCS(C)(=O)=O | CC(=O)OCNC([NH])=O + [CH2]S(C)(=O)=O | 403 |
| acetoxy | CC(=O)OCNC(=O)NCOC(C)=O | [CH2]OC(C)=O + CC(=O)OCNC([NH])=O | 404 |
| fluoro | CC(=O)OCNC(=O)NCF | CC(=O)OCNC([NH])=O + [CH2]F | 411 |

| substituent | molecule | product | bond dissociation enthalpy (kJ/mol) |
| --- | --- | --- | --- |
| H | COC(=O)CCC=O | COC(=O)C[CH]C=O + [H] | 386 |
| 4-nitrophenyl | COC(=O)CCC(=O)c1ccc([N+](=O)[O-])cc1 | COC(=O)C[CH]C(=O)c1ccc([N+](=O)[O-])cc1 + [H] | 389 |
| methylsulfonyl | COC(=O)CCC(=O)S(C)(=O)=O | COC(=O)C[CH]C(=O)S(C)(=O)=O + [H] | 391 |
| 4-methoxyphenyl | COC(=O)CCC(=O)c1ccc(OC)cc1 | COC(=O)C[CH]C(=O)c1ccc(OC)cc1 + [H] | 391 |
| hydroxymethyl | COC(=O)CCC(=O)CO | COC(=O)C[CH]C(=O)CO + [H] | 392 |
| methyl | COC(=O)CCC(C)=O | COC(=O)C[CH]C(C)=O + [H] | 392 |